Effects of one substituent, calculated (gas phase, 298.15 K, from a machine-learned potential, ±0.4 kcal/mol):

**Bond dissociation enthalpy**

| substituent | molecule | product | bond dissociation enthalpy (kcal/mol) |
| --- | --- | --- | --- |
| benzyl | C=CCOCCc1ccccc1 | C=C[CH]OCCc1ccccc1 + [H] | 80.8 |
| methoxy | C=CCOCOC | C=C[CH]OCOC + [H] | 81.8 |
| bromo | C=CCOCBr | C=C[CH]OCBr + [H] | 83.2 |
| isopropyl | C=CCOCC(C)C | C=C[CH]OCC(C)C + [H] | 80.4 |
| amino | C=CCOCN | C=C[CH]OCN + [H] | 80.4 |

| substituent | molecule | product | bond dissociation enthalpy (kcal/mol) |
| --- | --- | --- | --- |
| fluoro | FCCCCS | [CH2]F + [CH2]CCS | 92.0 |
| cyclopropyl | SCCCCC1CC1 | [CH2]CCS + [CH2]C1CC1 | 86.0 |
| amino | NCCCCS | [CH2]N + [CH2]CCS | 81.8 |
| methylthio | CSCCCCS | [CH2]SC + [CH2]CCS | 81.7 |
| dimethoxyphosphoryloxy | COP(=O)(OC)OCCCCS | [CH2]OP(=O)(OC)OC + [CH2]CCS | 91.9 |

**Deprotonation enthalpy**

| substituent | molecule | product | deprotonation enthalpy (kcal/mol) |
| --- | --- | --- | --- |
| carbamoyl | NC(=O)CSCBr | NC(=O)[CH-]SCBr | 352.4 |
| formyl | O=CCSCBr | O=C[CH-]SCBr | 344.5 |
| methoxycarbonyl | COC(=O)CSCBr | COC(=O)[CH-]SCBr | 350.8 |
| acetyl | CC(=O)CSCBr | CC(=O)[CH-]SCBr | 347.4 |
| nitro | O=[N+]([O-])CSCBr | O=[N+]([O-])[CH-]SCBr | 339.0 |